# Computed geometry (isolated molecules, Å, at the energy minimum)

24
C6H13O4P
H 0.273 3.461 3.215
H 3.592 0.226 0.011
H -2.434 -3.157 -2.088
C -1.775 -1.279 -0.181
C 0.864 3.080 2.388
H -2.202 -2.050 0.468
O -0.649 0.801 -0.235
H -2.609 -0.805 -0.700
O 0.310 -2.095 -1.007
H -0.875 -3.178 -2.959
C -0.884 -1.988 -1.183
O 0.021 2.217 1.630
H 2.657 1.041 -1.259
H 1.722 2.529 2.770
H -0.137 -0.708 1.089
C 2.601 0.349 -0.416
H -1.659 0.139 1.438
P 0.529 1.829 0.138
C -1.028 -0.265 0.649
O 1.752 0.865 0.612
H -1.937 -1.750 -3.012
H 1.215 3.917 1.781
C -1.569 -2.567 -2.390
H 2.221 -0.611 -0.759
SMILES: COP(OC)OCCC(C)=O

30
C10H18OS
C -0.669 -1.183 1.674
H 2.000 0.386 -0.031
H 0.471 2.503 0.338
C 0.621 -1.047 -0.926
H 1.197 2.990 -1.199
C 0.321 1.060 -1.259
H 1.955 -2.521 -0.130
O -0.877 3.105 -1.124
H 0.100 1.086 -2.325
H -1.492 -0.280 -1.077
H 1.469 -1.060 1.824
C 0.718 -1.786 1.501
C -2.105 0.831 1.155
H -1.426 -1.884 1.306
H -2.926 0.183 0.844
H -2.174 1.757 0.586
C -0.772 0.134 0.913
C 1.561 0.178 -1.010
C 0.932 -2.177 0.044
H 2.345 0.161 -1.764
H -0.838 4.024 -0.857
H 0.272 -3.016 -0.186
H 0.025 0.771 1.311
S 0.289 -1.716 -2.591
H 1.482 -2.303 -2.752
C 0.342 2.474 -0.748
H 0.842 -2.668 2.130
H -0.884 -1.005 2.729
C -0.540 -0.056 -0.590
H -2.239 1.058 2.214
SMILES: C[C@H]1CCC[C@]2(S)C[C@H](CO)[C@H]12

30
C10H18OS
H -2.308 1.721 1.154
H -2.006 1.435 -0.565
H 3.343 1.369 -1.276
H -1.974 -1.175 -1.375
H 0.011 -3.342 0.904
H -0.142 0.272 -1.288
C -2.395 -0.373 0.578
C 1.616 0.651 -0.239
O 1.740 1.128 -2.573
S 0.057 0.582 2.415
C -0.324 0.952 0.655
C 2.504 0.689 -1.455
H 1.202 2.626 0.835
H 0.449 2.420 -0.777
H -2.179 -2.397 -0.133
H 2.910 -0.311 -1.640
H 0.171 -2.058 -1.096
H -2.294 -0.682 1.620
H -0.068 1.855 2.812
H -3.465 -0.355 0.363
C -1.823 1.051 0.444
C -1.733 -1.420 -0.337
H 2.196 0.327 0.625
C -0.193 -1.516 -0.218
C 0.257 -2.285 1.018
H 1.335 -2.206 1.167
C 0.777 1.914 0.131
C 0.259 -0.074 -0.328
H 2.308 1.132 -3.344
H -0.231 -1.933 1.925
SMILES: C[C@H]1CCC[C@]2(S)C[C@H](CO)[C@@H]12

30
C10H18OS
H 0.306 -1.890 2.160
H -1.260 -0.386 1.108
H -2.424 0.558 -2.064
H 2.226 1.140 0.637
H -2.138 -1.894 -2.130
C -2.009 0.040 -1.196
C 1.751 1.218 1.614
H 0.401 1.158 -2.025
H 0.124 0.470 2.715
C -0.410 0.085 0.597
H 1.971 -1.566 1.616
H -0.177 -2.971 -1.007
C -1.071 0.996 -0.419
H -1.368 -2.420 0.178
H 0.563 2.377 -0.753
H 2.347 -1.980 -0.825
H -0.743 2.486 -1.933
H 1.928 3.160 1.701
C 0.351 -1.151 0.088
H -2.854 -0.206 -0.545
C 0.599 0.253 1.758
C -1.363 -1.276 -1.673
C -0.647 -2.086 -0.575
S 1.734 -0.817 -1.079
O 1.219 2.526 1.817
H -1.698 1.711 0.120
C -0.151 1.794 -1.334
H -0.637 -1.060 -2.458
H 2.501 0.989 2.379
C 0.930 -1.258 1.528
SMILES: C[C@H]1CCC[C@]2(S)C[C@@H](CO)[C@@H]12

30
C10H18OS
C 1.526 -0.700 -1.940
H 0.719 -1.893 2.203
H 0.093 -1.630 -0.645
H -0.013 0.146 3.282
C -1.003 1.346 -0.732
H -0.868 2.542 1.117
H 2.251 0.117 -1.917
C -2.090 0.722 -1.573
C 1.838 -1.079 0.537
S -1.878 -0.928 1.340
C 0.133 0.455 -0.163
O -1.549 0.535 -2.881
H 0.943 1.174 0.026
H -2.425 1.692 1.022
H 2.307 -2.055 0.392
H 0.810 -0.495 -2.734
H -2.201 0.071 -3.409
H 2.634 -0.336 0.420
C -1.368 1.643 0.759
C 0.436 0.240 2.293
H 1.060 1.139 2.287
H -2.427 -0.225 -1.157
H -1.101 -2.014 1.310
H 2.066 -1.617 -2.179
C -0.592 0.364 1.186
H -2.944 1.408 -1.610
H 2.150 -1.023 2.666
C 0.822 -0.815 -0.598
C 1.301 -0.997 1.981
H -0.634 2.212 -1.282
SMILES: C[C@H]1CCC[C@@]2(S)C[C@H](CO)[C@H]12

21
C6H10N2O3
C 0.586 -0.286 0.555
H -1.050 -0.799 -0.826
C 0.746 -0.394 -1.868
H -0.749 3.071 2.701
H -0.543 -0.775 3.501
O -0.363 -0.401 1.521
N -1.097 -1.123 -3.311
H 1.784 -0.108 -1.744
H 0.999 -1.261 -3.769
H 1.129 -0.478 2.967
H 0.298 0.340 -3.791
C -0.005 -0.532 -0.774
H -1.030 1.774 1.579
O 0.420 1.610 4.380
O 1.735 -0.013 0.785
H -1.430 -1.140 -4.264
C 0.092 -0.174 2.857
C -0.020 1.274 3.299
N -0.644 2.109 2.440
C 0.267 -0.617 -3.265
H -1.125 -2.076 -2.974
SMILES: NC/C=C/C(=O)OCC(N)=O